Calculated tautomers (isolated molecules, 298.15 K, ±1.5 kJ/mol):

tautomer A,tautomer B,ΔH (A to B) (kJ/mol),ΔG (A to B) (kJ/mol)
C=NC(O)=CCN,C=NC(=O)CCN,-37,-42
[O-][N+](O)=CCOO,O=[N+]([O-])CCOO,-55,-55
C=CC=C(O)OCCC,C=CCC(=O)OCCC,-82,-83
CPC=C(C)O,CPCC(C)=O,-32,-34
C=C(O)CPC,CPCC(C)=O,-52,-54
C=NC(O)=CC(C)C,C=NC(=O)CC(C)C,-56,-58
CN(CS)C(O)C=N,CN(CS)C(=O)CN,-85,-90
CN(CS)C(O)=CN,CN(CS)C(=O)CN,-77,-81